Electron affinities of radicals, computed (gas phase, 298.15 K, machine-learned potential, ±0.6 kcal/mol)

radical                        anion                           electron affinity (kcal/mol)
COC(=O)[CH]CC(C)Br             COC(=O)[CH-]CC(C)Br             47.0
CC(C)(C)C=NOC(=O)[CH]c1ccncc1  CC(C)(C)C=NOC(=O)[CH-]c1ccncc1  59.3